Conformers, calculated (isolated molecules, atoms numbered as in the SMILES, hydrogens last, from a machine-learned potential, ±0.1 kcal/mol)

**C=C[C@H]1NC(=O)[C@@H]1c1ccc(C#N)cc1**

conformer: shape | energy above the lowest (kcal/mol)
- 1: C1-C2-C3-N4 132°; C5-C7-C8-C9 27° | 0.00
- 2: C1-C2-C3-N4 131°; C5-C7-C8-C9 -44° | 0.38

**C=C[C@H]1NC(=O)[C@@H]1c1ccc(C(F)(F)F)cc1**

- 1: C1-C2-C3-N4 132°; C5-C7-C8-C9 -155°; C10-C11-C12-F13 -161° | 0.00
- 2: C1-C2-C3-N4 131°; C5-C7-C8-C9 -147°; C10-C11-C12-F13 156° | 0.03
- 3: C1-C2-C3-N4 134°; C5-C7-C8-C9 -177°; C10-C11-C12-F13 -98° | 0.12
- 4: C1-C2-C3-N4 -2°; C5-C7-C8-C9 34°; C10-C11-C12-F13 -30° | 0.62

**C=C[C@H]1NC(=O)[C@H]1c1ccc(N)cc1**

- 1: C1-C2-C3-N4 130°; C5-C7-C8-C9 1°; C10-C11-N12-H23 -155° | 0.00
- 2: C1-C2-C3-N4 129°; C5-C7-C8-C9 177°; C10-C11-N12-H23 -27° | 0.13
- 3: C1-C2-C3-N4 1°; C5-C7-C8-C9 -168°; C10-C11-N12-H23 -28° | 0.59

**C=C[C@H]1NC(=O)[C@@H]1c1ccc(N)cc1**

- 1: C1-C2-C3-N4 134°; C5-C7-C8-C9 -1°; C10-C11-N12-H23 26° | 0.00
- 2: C1-C2-C3-N4 134°; C5-C7-C8-C9 -12°; C10-C11-N12-H23 -156° | 0.11
- 3: C1-C2-C3-N4 133°; C5-C7-C8-C9 -153°; C10-C11-N12-H23 156° | 0.13